## Heats of reaction, computed (isolated molecules, 298.15 K, from a machine-learned potential, ±3 kJ/mol)

reaction: heat of reaction (kJ/mol); ΔG (kJ/mol); log10 K
NCC1NC1c1ccc(C(F)(F)F)cc1 + chlorine (ClCl) ⇌ NCC1(Cl)NC1c1ccc(C(F)(F)F)cc1 + hydrogen chloride (Cl): -134; -131; 22.9
NCC1NC1c1ccc(C(F)(F)F)cc1 + nitric acid (O[N+](=O)[O-]) ⇌ NCC1NC1c1ccc(C(F)(F)F)cc1[N+](=O)[O-] + water (O): -119; -112; 19.6
NCC1NC1c1ccc(C(F)(F)F)cc1 + nitric acid (O[N+](=O)[O-]) ⇌ NCC1NC1c1ccc(C(F)(F)F)c([N+](=O)[O-])c1 + water (O): -98; -91; 15.9
NCC1NC1c1ccc(C(F)(F)F)cc1 + chlorine (ClCl) ⇌ NCC1NC1c1ccc(C(F)(F)F)c(Cl)c1 + hydrogen chloride (Cl): -114; -111; 19.4
Nc1ccc(C2NC2c2ccco2)cc1 + chlorine (ClCl) ⇌ Nc1ccc(C2NC2(Cl)c2ccco2)cc1 + hydrogen chloride (Cl): -125; -123; 21.5
Nc1ccc(C2NC2c2ccco2)cc1 + chlorine (ClCl) ⇌ Nc1ccc(C2NC2c2cc(Cl)co2)cc1 + hydrogen chloride (Cl): -111; -108; 19.0
Nc1ccc(C2NC2c2ccco2)cc1 + nitric acid (O[N+](=O)[O-]) ⇌ Nc1ccc(C2NC2c2cc([N+](=O)[O-])co2)cc1 + water (O): -119; -114; 19.9
Nc1ccc(C2NC2c2ccco2)cc1 + chlorine (ClCl) ⇌ Nc1ccc(C2NC2c2ccco2)c(Cl)c1 + hydrogen chloride (Cl): -131; -129; 22.6
O=C(O)C1NC1Cl + chlorine (ClCl) ⇌ O=C(O)C1NC1(Cl)Cl + hydrogen chloride (Cl): -99; -96; 16.9
O=C(O)C1NC1Cl + water (O) ⇌ O=C(O)C1NC1O + hydrogen chloride (Cl): -2; 0; 0.0
O=C(O)C1NC1Cl + chlorine (ClCl) ⇌ O=C(O)C1(Cl)NC1Cl + hydrogen chloride (Cl): -101; -98; 17.1
O=C(O)C1NC1Cl + methylamine (CN) ⇌ CNC(=O)C1NC1Cl + water (O): -34; -31; 5.5
O=C(O)C1NC1S ⇌ SC1CN1 + carbon dioxide (O=C=O): -21; -64; 11.3
O=C(O)C1NC1S + methanol (CO) ⇌ COC(=O)C1NC1S + water (O): -22; -18; 3.1
O=C(O)C1NC1S + chlorine (ClCl) ⇌ O=C(O)C1NC1(S)Cl + hydrogen chloride (Cl): -109; -104; 18.3
O=C(O)C1NC1S + methane (C) ⇌ CC1NC1S + formic acid (O=CO): 32; 24; -4.1
O=C(O)CC1NC1c1cccs1 + nitric acid (O[N+](=O)[O-]) ⇌ O=C(O)CC1NC1c1sccc1[N+](=O)[O-] + water (O): -124; -117; 20.5
O=C(O)CC1NC1c1cccs1 + nitric acid (O[N+](=O)[O-]) ⇌ O=C(O)CC1NC1c1cc([N+](=O)[O-])cs1 + water (O): -122; -116; 20.3
O=C(O)CC1NC1c1cccs1 + chlorine (ClCl) ⇌ O=C(O)CC1NC1c1ccc(Cl)s1 + hydrogen chloride (Cl): -104; -103; 18.0
O=C(O)CC1NC1c1cccs1 + methane (C) ⇌ CCC1NC1c1cccs1 + formic acid (O=CO): 44; 34; -5.9
O=CC1NC1C1CCC1 + water (O) ⇌ OC(O)C1NC1C1CCC1: -28; 19; -3.4
O=CC1NC1C1CCC1 + hydrogen peroxide (OO) ⇌ O=C(O)C1NC1C1CCC1 + water (O): -369; -363; 63.6
O=CC1NC1C1CCC1 + methanol (CO) ⇌ COC(O)C1NC1C1CCC1: -48; 6; -1.1
O=CC1NC1C1CCC1 + hydrogen ([H][H]) ⇌ OCC1NC1C1CCC1: -68; -31; 5.5